## Computed tautomeric equilibria (isolated molecules, 298.15 K, ±0.4 to 0.9 kcal/mol)

| tautomer A | tautomer B | ΔH (A to B) (kcal/mol) | ΔG (A to B) (kcal/mol) |
| --- | --- | --- | --- |
| OC=C(O)C(O)C(F)F | O=CC(O)C(O)C(F)F | -6.7 | -6.4 |
| O=C(CO)C(O)C(F)F | O=CC(O)C(O)C(F)F | 1.8 | 2.2 |
| O=C(C(F)F)C(O)CO | O=CC(O)C(O)C(F)F | -3.0 | -2.7 |
| OCC(O)C(O)=C(F)F | O=CC(O)C(O)C(F)F | -17.8 | -17.8 |
| COC(O)=C1COC(C#N)C1 | COC(=O)C1COC(C#N)C1 | -27.3 | -27.2 |
| C=CC1NCOC1(S)OC(C=O)NC(O)=COC(F)(F)F | C=CC1NCOC1(S)OC(C=O)NC(=O)COC(F)(F)F | -25.5 | -25.5 |
| C=CC1NCOC1(S)OC(C=O)N=C(O)COC(F)(F)F | C=CC1NCOC1(S)OC(C=O)NC(=O)COC(F)(F)F | -15.8 | -16.8 |
| C=CC1NCOC1(S)OC(=CO)NC(O)=COC(F)(F)F | C=CC1NCOC1(S)OC(C=O)NC(=O)COC(F)(F)F | -34.2 | -33.8 |
| C=CC1NCOC1(S)OC(=CO)NC(=O)COC(F)(F)F | C=CC1NCOC1(S)OC(C=O)NC(=O)COC(F)(F)F | -10.9 | -11.6 |